# Calculated conformers (isolated molecules, atoms numbered as in the SMILES, hydrogens last, machine-learned potential, ±0.004 eV)

## C#C[C@@H]1CC[C@@H](C#C)CC1

conformer: shape | relative energy (eV)
1: C2 on C3 equatorial; C7 on C6 equatorial | 0.000
2: differs in other angles | 0.279

## C=CC[C@H](C=C)C[C@H](C=C)CC

1: C1-C2-C3-C4 -114°; C2-C3-C4-C5 64°; C3-C4-C5-C6 116°; C3-C4-C7-C8 -173°; C4-C7-C8-C9 -179° | 0.000
2: C1-C2-C3-C4 -119°; C2-C3-C4-C5 -66°; C3-C4-C5-C6 117°; C3-C4-C7-C8 -79°; C4-C7-C8-C9 -74° | 0.006
3: C1-C2-C3-C4 -120°; C2-C3-C4-C5 -169°; C3-C4-C5-C6 -8°; C3-C4-C7-C8 -141°; C4-C7-C8-C9 -61° | 0.020
4: C1-C2-C3-C4 -121°; C2-C3-C4-C5 -66°; C3-C4-C5-C6 124°; C3-C4-C7-C8 81°; C4-C7-C8-C9 -62° | 0.022
5: C1-C2-C3-C4 0°; C2-C3-C4-C5 -72°; C3-C4-C5-C6 -5°; C3-C4-C7-C8 -66°; C4-C7-C8-C9 -56° | 0.033